Reaction enthalpies from bond strengths (calculated, gas phase, 298.15 K, bond dissociation enthalpies in kJ/mol, from a machine-learned potential, ±2 kJ/mol):

CC(C)(C)c1ccns1 + [H][H] (hydrogen) -> CC(C)c1ccns1 + C (methane)
Broken: C-C in CC(C)(C)c1ccns1 309.2, H-H in [H][H] (hydrogen) 435.4
Formed: C-H in CC(C)c1ccns1 349.7, C-H in C (methane) 438.0
ΔH = 744.6 - 787.7 = -43.1 kJ/mol